## Isomers of C14H22N6O2S, computed (gas phase, 298.15 K, ±1.4 kJ/mol)

isomer: enthalpy above the lowest of these (kJ/mol)
C#CCOc1nc(C[C@@H](C(N)=O)[C@@]2(CN)CSCN2)c(CN)[nH]1: 1
C#CCOc1nc(C[C@@H](C(N)=O)[C@]2(CN)CSCN2)c(CN)[nH]1: 0